Calculated geometry and vibrations of CN[C@@H]1NCC[C@@H](C(=O)O[C@@]2(N)CC[C@@]3(Cl)CCN[C@]32SC)O1, C14H25ClN4O3S (gas phase, Å, at the energy minimum)

Vibrational wavenumbers, cm⁻¹: 13, 24, 45, 50, 75, 80, 89, 102, 146, 153, 161, 168, 180, 190, 204, 214, 242, 246, 262, 274, 290, 314, 316, 333, 369, 377, 401, 423, 432, 452, 478, 490, 500, 507, 550, 571, 591, 610, 611, 682, 702, 734, 746, 763, 782, 786, 794, 810, 856, 870, 877, 899, 912, 934, 940, 960, 969, 975, 979, 987, 995, 1013, 1034, 1039, 1043, 1046, 1071, 1077, 1108, 1129, 1144, 1147, 1158, 1171, 1176, 1180, 1194, 1224, 1231, 1248, 1252, 1259, 1272, 1297, 1308, 1329, 1337, 1346, 1350, 1354, 1361, 1362, 1371, 1379, 1394, 1405, 1413, 1436, 1459, 1464, 1478, 1486, 1489, 1493, 1498, 1500, 1501, 1511, 1515, 1520, 1533, 1637, 1786, 2986, 3000, 3027, 3036, 3042, 3044, 3069, 3073, 3080, 3090, 3099, 3101, 3107, 3108, 3127, 3131, 3137, 3144, 3151, 3156, 3522, 3547, 3559, 3577, 3629
Zero-point energy: 255.3 kcal/mol
Entropy at 298.15 K (vibrations below 60 cm^-1 counted as 60): 665.3 J/(mol K)
Rotational constants (GHz): 0.501, 0.118, 0.108

48
CN[C@@H]1NCC[C@@H](C(=O)O[C@@]2(N)CC[C@@]3(Cl)CCN[C@]32SC)O1
C -3.9840 3.5343 -0.1716
N -3.4826 3.6090 -1.5376
C -2.3172 2.8449 -1.7686
N -1.9202 2.9952 -3.1551
C -1.0550 1.9102 -3.6240
C -0.3033 1.2468 -2.4761
C -1.3546 0.7025 -1.4926
C -0.7912 0.6686 -0.0802
O -1.0978 1.4314 0.8014
O 0.1264 -0.3004 0.0211
C 0.8479 -0.4239 1.3022
N 1.5934 0.7232 1.6524
C -0.0703 -0.8392 2.4485
C 0.9203 -1.4387 3.4471
C 1.9673 -2.1878 2.6007
Cl 3.6041 -1.8679 3.2571
C 1.7353 -3.7117 2.4917
C 1.6499 -3.9762 0.9956
N 1.0186 -2.7414 0.5493
C 1.7645 -1.6560 1.1356
S 3.3702 -1.3052 0.2983
C 2.8413 -1.3748 -1.4262
O -2.5475 1.4505 -1.5495
H -4.8316 4.2078 -0.0694
H -4.2838 2.5277 0.1265
H -3.2020 3.8653 0.5099
H -4.1814 3.3467 -2.2196
H -1.5563 3.1672 -1.0460
H -1.4812 3.8965 -3.2768
H -1.6672 1.1574 -4.1239
H -0.3610 2.3059 -4.3634
H 0.3278 0.4353 -2.8352
H 0.3440 1.9770 -1.9847
H -1.6225 -0.3168 -1.7721
H 0.9996 1.5321 1.7575
H 2.3637 0.8913 1.0208
H -0.6117 0.0089 2.8568
H -0.7778 -1.5807 2.0835
H 0.4521 -2.1049 4.1694
H 1.4126 -0.6337 3.9849
H 0.7797 -3.9544 2.9554
H 2.5204 -4.2702 2.9920
H 1.0247 -4.8316 0.7494
H 2.6475 -4.1226 0.5665
H 0.8916 -2.6494 -0.4473
H 3.6991 -1.0464 -2.0092
H 2.0033 -0.7099 -1.6169
H 2.5950 -2.3917 -1.7273